Cube of single atoms of H and Li, H9Li9, computed

Start (Å):
Li 1.55 0.04 -0.11
H 3.01 -0.06 0.01
Li 3.16 1.29 0.11
H 3.24 2.81 -0.08
Li 1.98 3.24 -0.07
H 0.59 3.18 -0.05
Li 0.01 2.18 -0.03
H -0.02 -0.03 2.33
Li 2.15 0.01 3.26
H 3.18 0.51 3.19
Li 3.30 2.04 3.21
H 2.76 3.18 3.23
Li 1.39 3.23 3.11
H 0.06 3.07 3.17
Li -0.04 1.48 3.22
H 3.37 0.10 1.66
Li 3.19 3.20 1.59
H -0.03 3.13 1.76

Relaxed: H9Li9
Energy released: 1629 kJ/mol, ±2%

Heated to 2200 K, 1.5 ps at each temperature: H6Li6 and H3Li3

---

Table of single atoms of O and P, P10O11

Start (Å):
O (-3.76, -2.58, 0.04); O (-0.20, -2.64, 0.01); P (1.66, -2.46, 0.01); O (3.44, -2.55, -0.09); P (3.87, -1.06, -0.07); O (3.75, 0.71, 0.03); P (3.82, 2.51, 0.01); O (2.01, 2.48, -0.01); P (0.19, 2.50, 0.04); O (-1.54, 2.49, 0.00); P (-3.50, 2.53, -0.08); O (-3.83, 1.05, 0.05); P (-3.63, -0.67, -0.01); O (-3.78, -2.63, -1.91); P (-3.72, -2.49, -3.84); O (-3.75, 2.49, -1.94); P (-3.77, 2.52, -3.79); O (3.79, -2.50, -1.83); P (3.71, -2.56, -3.81); O (3.82, 2.57, -2.02); P (3.73, 2.57, -3.78)

Relaxed: P10O11
Energy released: 36.0 eV, ±2%

Relaxed positions (Å):
O (-3.64, -1.36, -2.10); O (0.84, -1.67, -2.12); P (0.96, -0.32, -1.14); O (2.34, -0.82, -0.26); P (3.59, 0.20, -0.64); O (3.38, 1.51, 0.36); P (2.23, 2.66, 0.20); O (0.93, 1.77, 0.67); P (-0.06, 1.77, 1.98); O (-1.24, 0.84, 1.35); P (-2.48, 1.28, 0.36); O (-2.99, -0.23, 0.03); P (-2.31, -1.26, -1.06); O (-2.11, -2.11, -3.93); P (-3.52, -1.90, -3.60); O (-1.69, 1.56, -1.04); P (-1.19, 0.40, -2.11); O (3.08, -1.36, -3.19); P (1.95, -2.30, -3.10); O (1.98, 2.53, -1.39); P (2.29, 1.13, -2.26)